Computed forces (±0.009 eV/Å), one bond to hydrogen stretched or pressed. Atoms in the order of the SMILES, hydrogens last

molecule,bond,relaxed length (Å),length (Å),"force on H, away from its neighbour (eV/Å)",energy above the relaxed shape (eV)
ClC/C=C/C=C/C=C/[C@@H]1CO1,C4–H15,1.086,0.956,6.500,0.371
CS[C@@](N)(C#N)CCC#N,C1–H11,1.087,1.196,-2.633,0.159
CC(=O)C/C=C/Cc1ccc(C#N)cc1,C15–H28,1.082,1.408,-4.745,1.040